Conformers, calculated (gas phase, atoms numbered as in the SMILES, hydrogens last, from a machine-learned potential, ±0.4 kJ/mol):

**C#C[C@@H]1C(=O)N[C@@H]1C1CC1**

conformer  shape              energy above the lowest (kJ/mol)
1          N6-C7-C8-C9 160°   0.0
2          N6-C7-C8-C9 -31°   2.8
3          N6-C7-C8-C9 -146°  14.5

**C#C[C@@H]1C(=O)N[C@H]1C1CC1**

conformer  shape              energy above the lowest (kJ/mol)
1          N6-C7-C8-C9 -163°  0.0
2          N6-C7-C8-C9 34°    1.2
3          N6-C7-C8-C9 69°    5.1

**CSc1ccc2cccc(-c3ccccc3)c2c1**

conformer  shape                                  energy above the lowest (kJ/mol)
1          C1-S2-C3-C4 179°; C9-C10-C11-C12 -59°  0.0
2          C1-S2-C3-C4 -49°; C9-C10-C11-C12 119°  7.9
3          C1-S2-C3-C4 -62°; C9-C10-C11-C12 85°   10.0

**O=C(O)C/C=C/c1cccc(CC(=O)O)c1**

conformer  shape                                                                                         energy above the lowest (kJ/mol)
1          O1-C2-O3-H17 0°; O1-C2-C4-C5 -13°; C2-C4-C5-C6 -129°; C5-C6-C7-C8 7°; C10-C11-C12-C13 110°    0.0
2          O1-C2-O3-H17 -1°; O1-C2-C4-C5 -15°; C2-C4-C5-C6 -130°; C5-C6-C7-C8 -18°; C10-C11-C12-C13 97°  0.1
3          O1-C2-O3-H17 0°; O1-C2-C4-C5 12°; C2-C4-C5-C6 130°; C5-C6-C7-C8 -8°; C10-C11-C12-C13 104°     0.2
4          O1-C2-O3-H17 0°; O1-C2-C4-C5 9°; C2-C4-C5-C6 128°; C5-C6-C7-C8 166°; C10-C11-C12-C13 92°      0.5
5          O1-C2-O3-H17 0°; O1-C2-C4-C5 11°; C2-C4-C5-C6 130°; C5-C6-C7-C8 164°; C10-C11-C12-C13 -85°    0.6

**O=C(O)C/C=C\c1cccc(CC(=O)O)c1**

conformer  shape                                                                                                                           energy above the lowest (kJ/mol)
1          O1-C2-O3-H17 2°; O1-C2-C4-C5 -108°; C2-C4-C5-C6 105°; C5-C6-C7-C8 140°; C10-C11-C12-C13 98°                                     0.0
2          O1-C2-O3-H17 1°; O1-C2-C4-C5 -100°; C2-C4-C5-C6 106°; C5-C6-C7-C8 -40°; C10-C11-C12-C13 108°                                    0.1
3          O1-C2-O3-H17 1°; O1-C2-C4-C5 -101°; C2-C4-C5-C6 106°; C5-C6-C7-C8 -40°; C10-C11-C12-C13 94°                                     1.6
4          O1-C2-O3-H17 -2°; O1-C2-C4-C5 158°; C2-C4-C5-C6 -51°; C5-C6-C7-C8 143°; C10-C11-C12-C13 -112°; hydrogen bond O15-H···O1 2.20 Å  2.2
5          O1-C2-O3-H17 1°; O1-C2-C4-C5 28°; C2-C4-C5-C6 -104°; C5-C6-C7-C8 47°; C10-C11-C12-C13 102°                                      2.6

**CCc1cccc(B(O)O)c1**

conformer  shape                                                                     energy above the lowest (kJ/mol)
1          C1-C2-C3-C4 89°; C6-C7-B8-O9 1°; C7-B8-O9-H20 0°; C7-B8-O10-H21 -180°     0.0
2          C1-C2-C3-C4 91°; C6-C7-B8-O9 -180°; C7-B8-O9-H20 0°; C7-B8-O10-H21 -180°  0.5
3          C1-C2-C3-C4 89°; C6-C7-B8-O9 179°; C7-B8-O9-H20 180°; C7-B8-O10-H21 180°  9.2